Calculated bond strengths (isolated molecules, 298.15 K, from a machine-learned potential, ±2 kJ/mol)

CCc1ccc(N)cn1

bond: radicals formed | bond dissociation enthalpy (kJ/mol)
C-C: [CH3] (methyl radical) + [CH2]c1ccc(N)cn1 | 325
C-C: [CH2]C (ethyl radical) + Nc1cc[c]nc1 | 416
C-N: CCc1cc[c]cn1 + [NH2] (amino radical) | 435
C-H: [CH2]Cc1ccc(N)cn1 + [H] (hydrogen atom) | 426
C-H: C[CH]c1ccc(N)cn1 + [H] (hydrogen atom) | 363
C-H: CCc1[c]cc(N)cn1 + [H] (hydrogen atom) | 470
C-H: CCc1c[c]c(N)cn1 + [H] (hydrogen atom) | 470
N-H: CCc1ccc([NH])cn1 + [H] (hydrogen atom) | 377
C-H: CCc1ccc(N)[c]n1 + [H] (hydrogen atom) | 443

CCc1ccc(NC(C)=O)cn1

C-C: [CH3] (methyl radical) + [CH2]c1ccc(NC(C)=O)cn1 | 327
C-C: [CH2]C (ethyl radical) + CC(=O)Nc1cc[c]nc1 | 418
C-N: CCc1cc[c]cn1 + CC([NH])=O | 461
C-N: CCc1ccc([NH])cn1 + C[C]=O (acetyl radical) | 346
C-C: CCc1ccc(N[C]=O)cn1 + [CH3] (methyl radical) | 369
C-H: [CH2]Cc1ccc(NC(C)=O)cn1 + [H] (hydrogen atom) | 426
C-H: C[CH]c1ccc(NC(C)=O)cn1 + [H] (hydrogen atom) | 364
C-H: CCc1[c]cc(NC(C)=O)cn1 + [H] (hydrogen atom) | 471
C-H: CCc1c[c]c(NC(C)=O)cn1 + [H] (hydrogen atom) | 472
N-H: CCc1ccc([N]C(C)=O)cn1 + [H] (hydrogen atom) | 402
C-H: [CH2]C(=O)Nc1ccc(CC)nc1 + [H] (hydrogen atom) | 410
C-H: CCc1ccc(NC(C)=O)[c]n1 + [H] (hydrogen atom) | 441

CCc1ccc(NC(C)=O)nc1

C-C: [CH3] (methyl radical) + [CH2]c1ccc(NC(C)=O)nc1 | 324
C-C: [CH2]C (ethyl radical) + CC(=O)Nc1cc[c]cn1 | 434
C-N: CCc1cc[c]nc1 + CC([NH])=O | 464
C-N: CCc1ccc([NH])nc1 + C[C]=O (acetyl radical) | 362
C-C: CCc1ccc(N[C]=O)nc1 + [CH3] (methyl radical) | 370
C-H: [CH2]Cc1ccc(NC(C)=O)nc1 + [H] (hydrogen atom) | 426
C-H: C[CH]c1ccc(NC(C)=O)nc1 + [H] (hydrogen atom) | 365
C-H: CCc1[c]cc(NC(C)=O)nc1 + [H] (hydrogen atom) | 469
C-H: CCc1c[c]c(NC(C)=O)nc1 + [H] (hydrogen atom) | 477
N-H: CCc1ccc([N]C(C)=O)nc1 + [H] (hydrogen atom) | 433
C-H: [CH2]C(=O)Nc1ccc(CC)cn1 + [H] (hydrogen atom) | 410
C-H: CCc1[c]nc(NC(C)=O)cc1 + [H] (hydrogen atom) | 450

CCc1ccc(O)cn1

C-C: [CH3] (methyl radical) + [CH2]c1ccc(O)cn1 | 328
C-C: [CH2]C (ethyl radical) + Oc1cc[c]nc1 | 417
C-O: CCc1cc[c]cn1 + [OH] (hydroxyl radical) | 465
C-H: [CH2]Cc1ccc(O)cn1 + [H] (hydrogen atom) | 428
C-H: C[CH]c1ccc(O)cn1 + [H] (hydrogen atom) | 367
C-H: CCc1[c]cc(O)cn1 + [H] (hydrogen atom) | 471
C-H: CCc1c[c]c(O)cn1 + [H] (hydrogen atom) | 472
O-H: CCc1ccc([O])cn1 + [H] (hydrogen atom) | 363
C-H: CCc1ccc(O)[c]n1 + [H] (hydrogen atom) | 442